**Calculated enthalpies of isomers (isolated molecules, 298.15 K)**

C11H10N8O4 (±1 kcal/mol):

isomer: ΔH relative to the lowest isomer listed (kcal/mol)
O=C(Oc1oc(NO)nc1CCc1ccncn1)c1nnn[nH]1: 0.0
NNc1cc(COc2cnncc2C(=O)Nc2ncno2)on1: 34.6
C/C(=C/ONc1c(OC#N)nnc2cnnnc12)[C@H](O)/C=N/O: 116.9

C4H5BrO3 (±0.18 kcal/mol):

O=C1O[C@H](O)C[C@H]1Br: 0.0
O=C1O[C@H](O)C[C@@H]1Br: 0.4

C9H14O2 (±0.2 kcal/mol):

CC[C@H]1C[C@H](C=O)CCC1=O: 0.0
CC[C@H]1C[C@@H](C=O)CCC1=O: 0.4